Calculated conformers (gas phase, atoms numbered as in the SMILES, hydrogens last, machine-learned potential, ±0.1 kcal/mol):

F[C@@H]1CCNC1:

conformer	shape	ΔE (kcal/mol)
1	differs in other angles	0.00
2	differs in other angles	0.55

FN1CC[C@@H](C(F)(F)F)C1:

conformer	shape	ΔE (kcal/mol)
1	C4-C5-C6-F7 175°	0.00
2	C4-C5-C6-F7 55°	2.40
3	C4-C5-C6-F7 -177°	3.04

FN1CC[C@@H](C2CC2)C1:

conformer	shape	ΔE (kcal/mol)
1	C4-C5-C6-C7 -158°	0.00
2	C4-C5-C6-C7 -36°	0.73
3	C4-C5-C6-C7 73°	1.12
4	C4-C5-C6-C7 -159°	1.36
5	C4-C5-C6-C7 159°	2.19

FN1CCCC1:

conformer	shape	ΔE (kcal/mol)
1	differs in other angles	0.00
2	differs in other angles	1.69